**Bond strengths, computed (isolated molecules, 298.15 K, some bonds left out, machine-learned potential, ±0.6 kcal/mol)**

C[Si](C)(C)c1nccc(CSc2ccoc2NO)n1

| bond | radicals formed | bond dissociation enthalpy (kcal/mol) |
| --- | --- | --- |
| C-H | C[Si](C)(C)c1nccc(CSc2[c]coc2NO)n1 + hydrogen atom ([H]) | 120.2 |
| C-H | C[Si](C)(C)c1nccc(CSc2c[c]oc2NO)n1 + hydrogen atom ([H]) | 119.8 |
| C-H | C[Si](C)(C)c1nc[c]c(CSc2ccoc2NO)n1 + hydrogen atom ([H]) | 113.3 |
| C-H | C[Si](C)(C)c1n[c]cc(CSc2ccoc2NO)n1 + hydrogen atom ([H]) | 105.7 |
| C-H | [CH2][Si](C)(C)c1nccc(CSc2ccoc2NO)n1 + hydrogen atom ([H]) | 101.4 |
| C-S | C[Si](C)(C)c1nccc(C[S])n1 + ONc1[c]cco1 | 99.7 |
| C-Si | C[Si](C)C + ONc1occc1SCc1ccn[c]n1 | 99.1 |
| C-C | C[Si](C)(C)c1n[c]ccn1 + [CH2]Sc1ccoc1NO | 95.6 |
| C-N | C[Si](C)(C)c1nccc(CSc2[c]occ2)n1 + [NH]O | 95.3 |
| C-Si | methyl radical ([CH3]) + C[Si](C)c1nccc(CSc2ccoc2NO)n1 | 91.1 |
| C-H | C[Si](C)(C)c1nccc([CH]Sc2ccoc2NO)n1 + hydrogen atom ([H]) | 88.3 |
| N-H | C[Si](C)(C)c1nccc(CSc2ccoc2[N]O)n1 + hydrogen atom ([H]) | 74.2 |
| O-H | C[Si](C)(C)c1nccc(CSc2ccoc2N[O])n1 + hydrogen atom ([H]) | 74.0 |
| C-S | [CH2]c1ccnc([Si](C)(C)C)n1 + ONc1occc1[S] | 54.6 |
| N-O | C[Si](C)(C)c1nccc(CSc2ccoc2[NH])n1 + hydroxyl radical ([OH]) | 38.3 |

N#CC(N)C(=O)OCCl

| bond | radicals formed | bond dissociation enthalpy (kcal/mol) |
| --- | --- | --- |
| N-H | N#CC([NH])C(=O)OCCl + hydrogen atom ([H]) | 103.4 |
| C-H | N#CC(N)C(=O)O[CH]Cl + hydrogen atom ([H]) | 99.2 |
| C-O | N#CC(N)[C]=O + [O]CCl | 96.4 |
| C-C | [C]#N + N[CH]C(=O)OCCl | 94.8 |
| C-Cl | [CH2]OC(=O)C(N)C#N + chlorine atom ([Cl]) | 82.2 |
| C-N | N#C[CH]C(=O)OCCl + amino radical ([NH2]) | 74.8 |
| C-C | N#C[CH]N + O=[C]OCCl | 72.8 |
| C-H | N#C[C](N)C(=O)OCCl + hydrogen atom ([H]) | 72.7 |

C=CCNC(=O)C(CBr)OC(C)=O

| bond | radicals formed | bond dissociation enthalpy (kcal/mol) |
| --- | --- | --- |
| C-H | [CH]=CCNC(=O)C(CBr)OC(C)=O + hydrogen atom ([H]) | 111.1 |
| N-H | C=CC[N]C(=O)C(CBr)OC(C)=O + hydrogen atom ([H]) | 109.8 |
| C-H | C=[C]CNC(=O)C(CBr)OC(C)=O + hydrogen atom ([H]) | 109.6 |
| C-N | C=CC[NH] + CC(=O)OC([C]=O)CBr | 100.7 |
| C-H | C=CCNC(=O)C([CH]Br)OC(C)=O + hydrogen atom ([H]) | 99.9 |
| C-H | [CH2]C(=O)OC(CBr)C(=O)NCC=C + hydrogen atom ([H]) | 98.1 |
| C-O | C=CCNC(=O)C([O])CBr + acetyl radical (C[C]=O) | 98.1 |
| C-C | C=CCNC(=O)C(CBr)O[C]=O + methyl radical ([CH3]) | 96.9 |
| C-C | vinyl radical ([CH]=C) + [CH2]NC(=O)C(CBr)OC(C)=O | 93.2 |
| C-H | C=CCNC(=O)[C](CBr)OC(C)=O + hydrogen atom ([H]) | 91.7 |
| C-N | allyl radical ([CH2]C=C) + CC(=O)OC(CBr)C([NH])=O | 83.7 |
| C-C | C=CCNC(=O)[CH]OC(C)=O + [CH2]Br | 83.7 |
| C-C | C=CCN[C]=O + CC(=O)O[CH]CBr | 82.6 |
| C-O | C=CCNC(=O)[CH]CBr + CC([O])=O | 82.1 |
| C-H | C=C[CH]NC(=O)C(CBr)OC(C)=O + hydrogen atom ([H]) | 79.0 |
| C-Br | [CH2]C(OC(C)=O)C(=O)NCC=C + bromine atom ([Br]) | 72.1 |

CNc1cc(N(Cc2nncc3nccnc23)[Si](C)(C)C)on1

| bond | radicals formed | bond dissociation enthalpy (kcal/mol) |
| --- | --- | --- |
| C-H | CNc1[c]c(N(Cc2nncc3nccnc23)[Si](C)(C)C)on1 + hydrogen atom ([H]) | 121.3 |
| C-N | CNc1c[c]on1 + C[Si](C)(C)[N]Cc1nncc2nccnc12 | 116.3 |
| C-H | CNc1cc(N(Cc2nn[c]c3nccnc23)[Si](C)(C)C)on1 + hydrogen atom ([H]) | 109.1 |
| C-H | CNc1cc(N(Cc2nncc3n[c]cnc23)[Si](C)(C)C)on1 + hydrogen atom ([H]) | 107.3 |
| C-H | CNc1cc(N(Cc2nncc3nc[c]nc23)[Si](C)(C)C)on1 + hydrogen atom ([H]) | 107.1 |
| C-N | C[NH] + C[Si](C)(C)N(Cc1nncc2nccnc12)c1c[c]no1 | 105.7 |
| C-H | [CH2][Si](C)(C)N(Cc1nncc2nccnc12)c1cc(NC)no1 + hydrogen atom ([H]) | 101.2 |
| C-C | [CH2]N(c1cc(NC)no1)[Si](C)(C)C + [c]1nncc2nccnc12 | 95.0 |
| C-Si | CNc1cc(N(Cc2nncc3nccnc23)[Si](C)C)on1 + methyl radical ([CH3]) | 93.8 |
| N-Si | CNc1cc([N]Cc2nncc3nccnc23)on1 + C[Si](C)C | 93.6 |
| C-H | [CH2]Nc1cc(N(Cc2nncc3nccnc23)[Si](C)(C)C)on1 + hydrogen atom ([H]) | 92.5 |
| N-H | C[N]c1cc(N(Cc2nncc3nccnc23)[Si](C)(C)C)on1 + hydrogen atom ([H]) | 91.7 |
| C-H | CNc1cc(N([CH]c2nncc3nccnc23)[Si](C)(C)C)on1 + hydrogen atom ([H]) | 83.3 |
| C-N | methyl radical ([CH3]) + C[Si](C)(C)N(Cc1nncc2nccnc12)c1cc([NH])no1 | 75.0 |
| C-N | CNc1cc([N][Si](C)(C)C)on1 + [CH2]c1nncc2nccnc12 | 60.4 |

CN(C)c1cc(C(C)(C)C)ccc1[N+](=O)[O-]

| bond | radicals formed | bond dissociation enthalpy (kcal/mol) |
| --- | --- | --- |
| C-H | CN(C)c1cc(C(C)(C)C)c[c]c1[N+](=O)[O-] + hydrogen atom ([H]) | 114.3 |
| C-H | CN(C)c1cc(C(C)(C)C)[c]cc1[N+](=O)[O-] + hydrogen atom ([H]) | 113.1 |
| C-H | CN(C)c1[c]c(C(C)(C)C)ccc1[N+](=O)[O-] + hydrogen atom ([H]) | 110.6 |
| C-H | [CH2]C(C)(C)c1ccc([N+](=O)[O-])c(N(C)C)c1 + hydrogen atom ([H]) | 102.1 |
| C-C | CN(C)c1c[c]ccc1[N+](=O)[O-] + tert-butyl radical (C[C](C)C) | 98.8 |
| C-N | C[N]C + CC(C)(C)c1c[c]c([N+](=O)[O-])cc1 | 92.0 |
| C-H | [CH2]N(C)c1cc(C(C)(C)C)ccc1[N+](=O)[O-] + hydrogen atom ([H]) | 91.1 |
| C-C | C[C](C)c1ccc([N+](=O)[O-])c(N(C)C)c1 + methyl radical ([CH3]) | 75.5 |
| C-N | methyl radical ([CH3]) + C[N]c1cc(C(C)(C)C)ccc1[N+](=O)[O-] | 71.1 |
| C-N | CN(C)c1[c]ccc(C(C)(C)C)c1 + O=[N+][O-] | 68.2 |

C=CC(=O)C[SiH3]

| bond | radicals formed | bond dissociation enthalpy (kcal/mol) |
| --- | --- | --- |
| C-H | [CH]=CC(=O)C[SiH3] + hydrogen atom ([H]) | 110.2 |
| C-H | C=[C]C(=O)C[SiH3] + hydrogen atom ([H]) | 108.3 |
| C-C | vinyl radical ([CH]=C) + O=[C]C[SiH3] | 94.8 |
| C-H | C=CC(=O)[CH][SiH3] + hydrogen atom ([H]) | 94.0 |
| Si-H | C=CC(=O)C[SiH2] + hydrogen atom ([H]) | 92.2 |
| C-C | C=C[C]=O + [CH2][SiH3] | 82.5 |
| C-Si | [CH2]C(=O)C=C + [SiH3] | 82.1 |